Computed bonds broken and formed (isolated molecules, 298.15 K, bond dissociation enthalpies in kcal/mol, from a machine-learned potential, ±0.5 kcal/mol)

CC(=O)OCC(N)(O)S + hydrogen peroxide, OO -> peracetic acid, CC(=O)OO + NC(O)(S)CO: ΔH -4.6 kcal/mol
  broken: O-C in CC(=O)OCC(N)(O)S 88.3, O-O in hydrogen peroxide, OO 50.1
  formed: O-O in peracetic acid, CC(=O)OO 45.8, C-O in NC(O)(S)CO 97.2

CC(C)CC(C)Cl + ammonia, N -> CC(C)CC(N)Cl + methane, C: ΔH 1.8 kcal/mol
  broken: C-C in CC(C)CC(C)Cl 88.3, N-H in ammonia, N 107.2
  formed: C-N in CC(C)CC(N)Cl 89.0, C-H in methane, C 104.7

C=C(C)C(C)(N)O + hydrogen bromide, Br -> bromomethane, CBr + C=C(C)C(N)O: ΔH 9.3 kcal/mol
  broken: C-C in C=C(C)C(C)(N)O 72.1, Br-H in hydrogen bromide, Br 87.2
  formed: C-Br in bromomethane, CBr 70.2, C-H in C=C(C)C(N)O 79.8